Bond lengths and angles (calculated, isolated molecules, atoms numbered as in the SMILES, hydrogens last)

NCC1=CCC[C@@H]1[SiH3]:

bond: length (Å)
- N1-C2: 1.465
- C2-C3: 1.492
- C3=C4: 1.337
- C4-C5: 1.504
- C5-C6: 1.539
- C6-C7: 1.548
- C7-Si8: 1.881
- C7-C3: 1.512

angle: value (degrees)
- N1-C2-C3: 109.0
- C2-C3-C4: 126.4
- C2-C3-C7: 122.1
- C4-C3-C7: 111.5
- C3-C4-C5: 112.0
- C4-C5-C6: 102.5
- C5-C6-C7: 105.4
- C6-C7-Si8: 111.9
- C6-C7-C3: 102.3
- Si8-C7-C3: 118.4

NC[C@@H]1C=CCC1:

bond: length (Å)
- N1-C2: 1.461
- C2-C3: 1.529
- C3-C4: 1.508
- C4=C5: 1.334
- C5-C6: 1.505
- C6-C7: 1.541
- C7-C3: 1.545

angle: value (degrees)
- N1-C2-C3: 110.6
- C2-C3-C4: 111.5
- C2-C3-C7: 113.3
- C4-C3-C7: 102.8
- C3-C4-C5: 112.2
- C4-C5-C6: 112.1
- C5-C6-C7: 103.2
- C6-C7-C3: 106.3

NC[C@@H]1CCC=C1CO:

bond: length (Å)
- N1-C2: 1.470
- C2-C3: 1.523
- C3-C4: 1.537
- C4-C5: 1.536
- C5-C6: 1.504
- C6=C7: 1.336
- C7-C8: 1.498
- C8-O9: 1.415
- C7-C3: 1.517

angle: value (degrees)
- N1-C2-C3: 111.2
- C2-C3-C4: 112.4
- C2-C3-C7: 115.7
- C4-C3-C7: 102.4
- C3-C4-C5: 105.5
- C4-C5-C6: 102.3
- C5-C6-C7: 112.4
- C6-C7-C8: 126.2
- C6-C7-C3: 110.7
- C8-C7-C3: 123.1
- C7-C8-O9: 112.9

NC[C@@H]1CCC=C1O:

bond: length (Å)
- N1-C2: 1.471
- C2-C3: 1.520
- C3-C4: 1.534
- C4-C5: 1.541
- C5-C6: 1.505
- C6=C7: 1.336
- C7-O8: 1.352
- C7-C3: 1.510

angle: value (degrees)
- N1-C2-C3: 109.6
- C2-C3-C4: 113.9
- C2-C3-C7: 113.4
- C4-C3-C7: 102.0
- C3-C4-C5: 105.5
- C4-C5-C6: 102.9
- C5-C6-C7: 110.7
- C6-C7-O8: 126.6
- C6-C7-C3: 112.5
- O8-C7-C3: 120.8